A relaxed molecule: computed positions (bohr); atoms in no particular order

atom x y z
H1 -0.013 -6.024 -4.321
H2 -0.020 6.125 3.469
O3 -3.091 -6.026 0.120
N4 0.429 -2.442 -2.977
H5 1.016 6.259 0.261
O6 0.876 -6.669 1.040
F7 -2.639 5.423 0.818
O8 1.306 2.388 -2.755
O9 0.187 -1.204 -0.664
C10 -0.090 -4.761 -2.725
N11 -0.833 -5.911 -0.304
H12 2.449 2.319 2.609
C13 -0.154 5.245 1.615
H14 -0.743 1.437 2.912
C15 0.580 2.495 1.749
C16 0.744 1.347 -0.850

Bonds of each atom but hydrogen, with their lengths:
O3: N11 2.300
N4: O9 2.635, C10 2.390
O6: N11 2.303
F7: C13 2.616
O8: C16 2.242
O9: N4 2.635, C16 2.618
C10: H1 2.037, N4 2.390, N11 2.781
N11: O3 2.300, O6 2.303, C10 2.781
C13: H2 2.057, H5 2.057, F7 2.616, C15 2.849
C15: H12 2.065, C13 2.849, H14 2.055, C16 2.846
C16: O8 2.242, O9 2.618, C15 2.846

Double bonds: O3=N11, N4=C10, O8=C16

SMILES: O=C(CCF)O/N=C\[N+](=O)[O-]

Atoms in the order of the SMILES: O8, C16, C15, C13, F7, O9, N4, C10, N11, O3, O6